Conformers, computed (gas phase, atoms numbered as in the SMILES, hydrogens last, from a machine-learned potential, ±0.1 kcal/mol)

O/N=C\c1ccc(Oc2cn[nH]n2)cc1

conformer	shape	relative energy (kcal/mol)
1	H16-O1-N2-C3 180°; N2-C3-C4-C5 1°; C6-C7-O8-C9 -157°; C7-O8-C9-C10 -138°	0.00
2	H16-O1-N2-C3 -180°; N2-C3-C4-C5 0°; C6-C7-O8-C9 -24°; C7-O8-C9-C10 143°	0.00
3	H16-O1-N2-C3 180°; N2-C3-C4-C5 -178°; C6-C7-O8-C9 -146°; C7-O8-C9-C10 -160°	0.10
4	H16-O1-N2-C3 -179°; N2-C3-C4-C5 177°; C6-C7-O8-C9 26°; C7-O8-C9-C10 53°	0.12
5	H16-O1-N2-C3 179°; N2-C3-C4-C5 4°; C6-C7-O8-C9 -30°; C7-O8-C9-C10 -42°	0.14

O/N=C/c1ccc(S)c(F)c1

conformer	shape	relative energy (kcal/mol)
1	H12-O1-N2-C3 -180°; N2-C3-C4-C5 -180°; C6-C7-S8-H16 179°	0.00
2	H12-O1-N2-C3 -180°; N2-C3-C4-C5 0°; C6-C7-S8-H16 -180°	0.24
3	H12-O1-N2-C3 -179°; N2-C3-C4-C5 -177°; C6-C7-S8-H16 0°	0.86
4	H12-O1-N2-C3 179°; N2-C3-C4-C5 -2°; C6-C7-S8-H16 -1°	1.08

O/N=C/c1ccc(S)cc1F

conformer	shape	relative energy (kcal/mol)
1	H12-O1-N2-C3 -180°; N2-C3-C4-C5 1°; C6-C7-S8-H16 1°	0.00
2	H12-O1-N2-C3 180°; N2-C3-C4-C5 -2°; C6-C7-S8-H16 179°	0.03
3	H12-O1-N2-C3 -180°; N2-C3-C4-C5 -179°; C6-C7-S8-H16 180°	2.36